Isomers, computed (gas phase, 298.15 K, ±1 kJ/mol):

C6H9NO5S

isomer,ΔH relative to the lowest isomer listed (kJ/mol)
C=C(CO/C=C/[N+](=O)[O-])S(C)(=O)=O,0.0
C=C(CO/C=C\[N+](=O)[O-])S(C)(=O)=O,8.0

C12H15NS2

isomer,ΔH relative to the lowest isomer listed (kJ/mol)
c1cncc(S[C@@H]2C[C@H]3CCC[C@H]3S2)c1,0.0
c1cncc(S[C@@H]2C[C@@H]3CCC[C@@H]3S2)c1,2.2
c1cncc(S[C@@H]2C[C@@H]3CCC[C@H]3S2)c1,27.4
c1cncc(S[C@@H]2C[C@H]3CCC[C@@H]3S2)c1,28.3

C13H19BrClF3O2

isomer,ΔH relative to the lowest isomer listed (kJ/mol)
CCOCC(=O)[C@@H]1CC[C@H](C(F)(F)F)[C@@H](Cl)CC[C@@H]1Br,0.0
CCOCC(=O)[C@@H]1CC[C@@H](C(F)(F)F)[C@@H](Cl)CC[C@@H]1Br,3.7
CCOCC(=O)[C@@H]1CC[C@@H](C(F)(F)F)[C@H](Cl)CC[C@H]1Br,7.6
CCOCC(=O)[C@@H]1CC[C@@H](C(F)(F)F)[C@H](Cl)CC[C@@H]1Br,9.6